**Calculated isomers (isolated molecules, 298.15 K)**

C10H18OSi (±0.5 kcal/mol)

isomer: enthalpy above the lowest of these (kcal/mol)
C[Si](C)(C)[C@H]1C=CCC[C@@H]1C=O: 0.0
C[Si](C)(C)[C@H]1CCC=C[C@@H]1C=O: 2.0
C[Si](C)(C)[C@@H]1C=C[C@H](CO)C=C1: 7.7
CC(=O)C[C@H]1[C@H]2[C@@H]1[C@@H]2[Si](C)(C)C: 36.6

C13H13F3OS (±0.3 kcal/mol)

C[S@](=O)/C=C(\c1ccc(C(F)(F)F)cc1)C1CC1: 0.0
C[S@](=O)/C=C(/c1ccc(C(F)(F)F)cc1)C1CC1: 0.8

C10H14F4N2O3S (±0.9 kcal/mol)

CS[C@]1(F)CN[C@@]2(C(=O)O)CCN[C@@]2(OC(F)(F)F)C1: 0.0
CN[C@H](C)Oc1nsc(OC(F)(F)F)c1[C@H](F)CCO: 33.1

C10H20OSi (±0.5 kcal/mol)

C[Si](C)(C)[C@H]1C=CCC[C@@H]1CO: 0.0
C[Si](C)(C)C1=CCC[C@H]1CCO: 0.9

C8H11F3O (±0.2 kcal/mol)

CCCC(=O)/C=C/CC(F)(F)F: 0.0
CCCC(=O)/C=C\CC(F)(F)F: 0.4

C10H14BrN3O (±0.2 kcal/mol)

CN(C/C=N/O)c1cccc(CN)c1Br: 0.0
CN(C/C=N\O)c1cccc(CN)c1Br: 0.2

C10H13NO3S (±0.7 kcal/mol)

CCc1cccc(S(N)(=O)=O)c1C(C)=O: 0.0
CC(=O)CS(=O)(=O)NCc1ccccc1: 5.5

C11H13NO2 (±0.6 kcal/mol)

CCCC(O)(O)c1ccc(C#N)cc1: 0.0
CC#CC(O)(O)Cc1ccc(N)cc1: 33.2
C#CC[C@](O)(Cc1ccncc1)OC: 50.4